Vibrations (calculated, isolated molecules, harmonic)

**C[C@H](Cl)CCBr, C4H8BrCl**

Vibrational wavenumbers, cm⁻¹: 46, 108, 208, 245, 284, 335, 395, 489, 591, 640, 818, 900, 960, 1010, 1069, 1111, 1149, 1167, 1240, 1286, 1322, 1346, 1410, 1418, 1466, 1484, 1495, 1505, 3030, 3043, 3080, 3106, 3112, 3124, 3143, 3179
Zero-point energy: 3.119 eV
Entropy at 298.15 K (vibrations below 60 cm^-1 counted as 60): 370.7 J/(mol K)
Rotational constants (GHz): 3.369, 0.801, 0.743

**C[C@H](Cl)CCC(=O)O, C5H9ClO2**

Vibrational wavenumbers, cm⁻¹: 44, 48, 111, 208, 248, 279, 310, 380, 395, 512, 543, 617, 650, 662, 817, 857, 931, 985, 1023, 1089, 1120, 1142, 1183, 1213, 1259, 1313, 1332, 1348, 1415, 1418, 1432, 1467, 1473, 1496, 1505, 1812, 3042, 3048, 3064, 3095, 3109, 3114, 3128, 3142, 3771
Zero-point energy: 3.791 eV
Entropy at 298.15 K (vibrations below 60 cm^-1 counted as 60): 395.0 J/(mol K)
Rotational constants (GHz): 2.845, 0.934, 0.819

**C[C@H](Cl)CCC(C)(C)C, C8H17Cl**

Vibrational wavenumbers, cm⁻¹: 24, 72, 121, 137, 214, 235, 250, 271, 280, 290, 335, 352, 374, 398, 417, 480, 498, 645, 764, 779, 926, 937, 948, 953, 956, 960, 1018, 1043, 1067, 1092, 1128, 1138, 1191, 1239, 1275, 1292, 1306, 1313, 1356, 1371, 1402, 1403, 1412, 1417, 1430, 1476, 1487, 1491, 1493, 1495, 1497, 1504, 1515, 1515, 1525, 3009, 3022, 3024, 3028, 3031, 3041, 3064, 3077, 3091, 3097, 3098, 3102, 3104, 3106, 3109, 3119, 3139
Zero-point energy: 6.432 eV
Entropy at 298.15 K (vibrations below 60 cm^-1 counted as 60): 439.4 J/(mol K)
Rotational constants (GHz): 2.326, 0.628, 0.566

**C[C@H](Cl)CCC(N)=O, C5H10ClNO**

Vibrational wavenumbers, cm⁻¹: 30, 45, 106, 166, 206, 248, 289, 313, 378, 393, 510, 512, 610, 626, 662, 797, 858, 924, 984, 1021, 1079, 1098, 1121, 1161, 1205, 1255, 1299, 1327, 1348, 1413, 1417, 1431, 1466, 1472, 1496, 1504, 1629, 1764, 3042, 3046, 3052, 3092, 3102, 3112, 3126, 3141, 3612, 3753
Zero-point energy: 4.106 eV
Entropy at 298.15 K (vibrations below 60 cm^-1 counted as 60): 406.1 J/(mol K)
Rotational constants (GHz): 2.698, 0.979, 0.840

**C[C@H](Cl)CCN(C)C, C6H14ClN**

Vibrational wavenumbers, cm⁻¹: 37, 55, 104, 197, 249, 254, 266, 312, 323, 378, 400, 410, 448, 574, 635, 796, 855, 921, 994, 1001, 1067, 1074, 1097, 1122, 1125, 1148, 1181, 1199, 1270, 1305, 1310, 1325, 1339, 1403, 1417, 1420, 1442, 1469, 1478, 1494, 1496, 1499, 1505, 1508, 1511, 1518, 2925, 2934, 2941, 3036, 3040, 3076, 3078, 3084, 3091, 3107, 3121, 3126, 3129, 3139
Zero-point energy: 5.378 eV
Entropy at 298.15 K (vibrations below 60 cm^-1 counted as 60): 411.6 J/(mol K)
Rotational constants (GHz): 2.657, 0.933, 0.782

**C[C@H](F)CCBr, C4H8BrF**

Vibrational wavenumbers, cm⁻¹: 57, 105, 210, 230, 278, 388, 460, 508, 594, 777, 890, 913, 953, 1040, 1087, 1132, 1166, 1187, 1257, 1303, 1349, 1388, 1417, 1433, 1466, 1487, 1495, 1508, 3034, 3048, 3075, 3096, 3114, 3130, 3140, 3180
Zero-point energy: 3.155 eV
Entropy at 298.15 K (vibrations below 60 cm^-1 counted as 60): 363.9 J/(mol K)
Rotational constants (GHz): 4.981, 0.944, 0.927